Computed conformers of O=C(O)CC(O)(O)[C@H]1CO1 (gas phase, atoms numbered as in the SMILES, hydrogens last, ±0.1 kcal/mol):

conformer: shape | ΔE (kcal/mol)
1: O1-C2-O3-H11 0°; O1-C2-C4-C5 -34°; C2-C4-C5-O6 -64°; C4-C5-O6-H14 -170°; C4-C5-O7-H15 -52°; hydrogen bond O7-H···O1 1.97 Å | 0.00
2: O1-C2-O3-H11 0°; O1-C2-C4-C5 -36°; C2-C4-C5-O6 -66°; C4-C5-O6-H14 164°; C4-C5-O7-H15 -42°; hydrogen bond O7-H···O1 1.89 Å | 0.98
3: O1-C2-O3-H11 0°; O1-C2-C4-C5 35°; C2-C4-C5-O6 -57°; C4-C5-O6-H14 45°; C4-C5-O7-H15 -161°; hydrogen bond O6-H···O1 1.92 Å | 1.61
4: O1-C2-O3-H11 -2°; O1-C2-C4-C5 129°; C2-C4-C5-O6 -51°; C4-C5-O6-H14 -167°; C4-C5-O7-H15 -56°; hydrogen bond O6-H···O10 2.20 Å | 1.76
5: O1-C2-O3-H11 2°; O1-C2-C4-C5 12°; C2-C4-C5-O6 -175°; C4-C5-O6-H14 -169°; C4-C5-O7-H15 60°; hydrogen bond O6-H···O10 2.19 Å; hydrogen bond O7-H···O1 2.07 Å | 2.10